# Calculated enthalpies of homolysis (isolated molecules, 298.15 K, machine-learned potential, ±1.9 kJ/mol)

## CC(O)(F)C#N

| bond | radicals formed | enthalpy of homolysis (kJ/mol) |
| --- | --- | --- |
| C-C | C[C](O)F + [C]#N | 468.0 |
| O-H | CC([O])(F)C#N + [H] (hydrogen atom) | 462.8 |
| C-H | [CH2]C(O)(F)C#N + [H] (hydrogen atom) | 440.6 |
| C-F | C[C](O)C#N + [F] (fluorine atom) | 438.6 |
| C-O | C[C](F)C#N + [OH] (hydroxyl radical) | 393.9 |
| C-C | [CH3] (methyl radical) + N#C[C](O)F | 375.4 |

## CCC(C)(O)C#N

| bond | radicals formed | enthalpy of homolysis (kJ/mol) |
| --- | --- | --- |
| C-C | CC[C](C)O + [C]#N | 476.7 |
| O-H | CCC(C)([O])C#N + [H] (hydrogen atom) | 450.8 |
| C-H | [CH2]C(O)(C#N)CC + [H] (hydrogen atom) | 432.8 |
| C-H | [CH2]CC(C)(O)C#N + [H] (hydrogen atom) | 422.5 |
| C-H | C[CH]C(C)(O)C#N + [H] (hydrogen atom) | 419.6 |
| C-C | [CH3] (methyl radical) + [CH2]C(C)(O)C#N | 384.4 |
| C-O | CC[C](C)C#N + [OH] (hydroxyl radical) | 356.4 |
| C-C | CC[C](O)C#N + [CH3] (methyl radical) | 328.1 |
| C-C | [CH2]C (ethyl radical) + C[C](O)C#N | 323.0 |

## CCCC(O)(C#N)CC

| bond | radicals formed | enthalpy of homolysis (kJ/mol) |
| --- | --- | --- |
| C-C | CCC[C](O)CC + [C]#N | 477.7 |
| O-H | CCCC([O])(C#N)CC + [H] (hydrogen atom) | 447.2 |
| C-H | [CH2]CCC(O)(C#N)CC + [H] (hydrogen atom) | 426.4 |
| C-H | [CH2]CC(O)(C#N)CCC + [H] (hydrogen atom) | 424.4 |
| C-H | CC[CH]C(O)(C#N)CC + [H] (hydrogen atom) | 418.3 |
| C-H | C[CH]C(O)(C#N)CCC + [H] (hydrogen atom) | 417.2 |
| C-H | C[CH]CC(O)(C#N)CC + [H] (hydrogen atom) | 412.3 |
| C-C | [CH2]C(O)(C#N)CCC + [CH3] (methyl radical) | 382.1 |
| C-C | [CH2]C (ethyl radical) + [CH2]C(O)(C#N)CC | 377.8 |
| C-C | [CH3] (methyl radical) + [CH2]CC(O)(C#N)CC | 370.2 |
| C-O | CCC[C](C#N)CC + [OH] (hydroxyl radical) | 357.7 |
| C-C | [CH2]CC + CC[C](O)C#N | 324.9 |
| C-C | CCC[C](O)C#N + [CH2]C (ethyl radical) | 322.4 |

## CN(C)C(C)(O)C#N

| bond | radicals formed | enthalpy of homolysis (kJ/mol) |
| --- | --- | --- |
| C-C | C[C](O)N(C)C + [C]#N | 465.9 |
| O-H | CN(C)C(C)([O])C#N + [H] (hydrogen atom) | 445.3 |
| C-H | [CH2]C(O)(C#N)N(C)C + [H] (hydrogen atom) | 432.1 |
| C-H | [CH2]N(C)C(C)(O)C#N + [H] (hydrogen atom) | 394.8 |
| C-O | C[C](C#N)N(C)C + [OH] (hydroxyl radical) | 337.1 |
| C-N | [CH3] (methyl radical) + C[N]C(C)(O)C#N | 334.5 |
| C-C | CN(C)[C](O)C#N + [CH3] (methyl radical) | 318.7 |
| C-N | C[N]C + C[C](O)C#N | 290.9 |

## COC(=O)C(C)(O)C#N

| bond | radicals formed | enthalpy of homolysis (kJ/mol) |
| --- | --- | --- |
| O-H | COC(=O)C(C)([O])C#N + [H] (hydrogen atom) | 468.9 |
| C-H | [CH2]C(O)(C#N)C(=O)OC + [H] (hydrogen atom) | 436.5 |
| C-O | C[O] (methoxy radical) + CC(O)([C]=O)C#N | 429.5 |
| C-H | [CH2]OC(=O)C(C)(O)C#N + [H] (hydrogen atom) | 421.3 |
| C-C | COC(=O)[C](C)O + [C]#N | 406.9 |
| C-O | [CH3] (methyl radical) + CC(O)(C#N)C([O])=O | 386.3 |
| C-O | COC(=O)[C](C)C#N + [OH] (hydroxyl radical) | 341.4 |
| C-C | CO[C]=O + C[C](O)C#N | 323.2 |
| C-C | COC(=O)[C](O)C#N + [CH3] (methyl radical) | 300.2 |

## COCC(C)(O)C#N

| bond | radicals formed | enthalpy of homolysis (kJ/mol) |
| --- | --- | --- |
| C-C | COC[C](C)O + [C]#N | 470.0 |
| O-H | COCC(C)([O])C#N + [H] (hydrogen atom) | 455.5 |
| C-H | [CH2]C(O)(C#N)COC + [H] (hydrogen atom) | 436.7 |
| C-H | [CH2]OCC(C)(O)C#N + [H] (hydrogen atom) | 408.2 |
| C-H | CO[CH]C(C)(O)C#N + [H] (hydrogen atom) | 404.7 |
| C-O | C[O] (methoxy radical) + [CH2]C(C)(O)C#N | 370.1 |
| C-O | COC[C](C)C#N + [OH] (hydroxyl radical) | 365.5 |
| C-O | [CH3] (methyl radical) + CC(O)(C#N)C[O] | 356.0 |
| C-C | COC[C](O)C#N + [CH3] (methyl radical) | 333.1 |
| C-C | [CH2]OC + C[C](O)C#N | 314.9 |

## COCC(O)C#N

| bond | radicals formed | enthalpy of homolysis (kJ/mol) |
| --- | --- | --- |
| C-C | COC[CH]O + [C]#N | 470.6 |
| O-H | COCC([O])C#N + [H] (hydrogen atom) | 452.6 |
| C-H | [CH2]OCC(O)C#N + [H] (hydrogen atom) | 407.9 |
| C-H | CO[CH]C(O)C#N + [H] (hydrogen atom) | 404.5 |
| C-O | C[O] (methoxy radical) + [CH2]C(O)C#N | 367.6 |
| C-O | COC[CH]C#N + [OH] (hydroxyl radical) | 361.8 |
| C-H | COC[C](O)C#N + [H] (hydrogen atom) | 361.1 |
| C-O | [CH3] (methyl radical) + N#CC(O)C[O] | 356.9 |
| C-C | [CH2]OC + N#C[CH]O | 316.6 |

## CP(C)C(C)(O)C#N

| bond | radicals formed | enthalpy of homolysis (kJ/mol) |
| --- | --- | --- |
| C-C | C[C](O)P(C)C + [C]#N | 458.4 |
| C-H | [CH2]C(O)(C#N)P(C)C + [H] (hydrogen atom) | 424.7 |
| C-H | [CH2]P(C)C(C)(O)C#N + [H] (hydrogen atom) | 413.8 |
| O-H | CP(C)C(C)([O])C#N + [H] (hydrogen atom) | 407.0 |
| C-O | C[C](C#N)P(C)C + [OH] (hydroxyl radical) | 335.9 |
| C-P | [CH3] (methyl radical) + C[P]C(C)(O)C#N | 317.2 |
| C-C | CP(C)[C](O)C#N + [CH3] (methyl radical) | 315.8 |
| C-P | C[P]C + C[C](O)C#N | 244.6 |